Calculated reaction enthalpies from bond strengths (gas phase, 298.15 K, bond dissociation enthalpies in kJ/mol, ±1.9 kJ/mol):

Fc1coc(F)n1 + [H][H] (hydrogen) -> F (hydrogen fluoride) + Fc1cocn1; broken F-C in Fc1coc(F)n1 551, H-H in [H][H] (hydrogen) 435; formed F-H in F (hydrogen fluoride) 570, C-H in Fc1cocn1 501; ΔH 986 - 1071 = -85 kJ/mol

N#CC=C=CCCCl + S (hydrogen sulfide) -> SCCCl + C=C=CC#N; broken C-C in N#CC=C=CCCCl 322, S-H in S (hydrogen sulfide) 380; formed C-S in SCCCl 311, C-H in C=C=CC#N 369; ΔH 702 - 680 = 22 kJ/mol

FC(F)(F)c1nnon1 + N (ammonia) -> Nc1nnon1 + FC(F)F (fluoroform); broken C-C in FC(F)(F)c1nnon1 466, N-H in N (ammonia) 449; formed C-N in Nc1nnon1 494, C-H in FC(F)F (fluoroform) 446; ΔH 915 - 940 = -25 kJ/mol

OC(Br)CCl + N (ammonia) -> NC(O)(Br)CCl + [H][H] (hydrogen); broken C-H in OC(Br)CCl 406, N-H in N (ammonia) 449; formed C-N in NC(O)(Br)CCl 383, H-H in [H][H] (hydrogen) 435; ΔH 855 - 818 = 37 kJ/mol